## Reaction enthalpies from bond strengths, computed (isolated molecules, 298.15 K, bond dissociation enthalpies in kJ/mol, ±2 kJ/mol)

C=CC1CCCC(C(C)=O)O1 + hydrogen chloride, Cl -> acetyl chloride, CC(=O)Cl + C=CC1CCCCO1; broken C-C in C=CC1CCCC(C(C)=O)O1 337.7, Cl-H in hydrogen chloride, Cl 431.1; formed C-Cl in acetyl chloride, CC(=O)Cl 352.4, C-H in C=CC1CCCCO1 402.6; ΔH 768.8 - 755.0 = 13.8 kJ/mol

CC(C)c1cscc1C1CC1 + hydrogen peroxide, OO -> Oc1cscc1C1CC1 + 2-propanol, CC(C)O; broken C-C in CC(C)c1cscc1C1CC1 430.9, O-O in hydrogen peroxide, OO 209.5; formed C-O in Oc1cscc1C1CC1 466.0, C-O in 2-propanol, CC(C)O 398.9; ΔH 640.4 - 864.9 = -224.5 kJ/mol

CCOc1cccc(OC(F)(F)F)c1 + hydrogen, [H][H] -> OC(F)(F)F + CCOc1ccccc1; broken O-C in CCOc1cccc(OC(F)(F)F)c1 461.1, H-H in hydrogen, [H][H] 435.4; formed O-H in OC(F)(F)F 500.1, C-H in CCOc1ccccc1 469.9; ΔH 896.5 - 970.0 = -73.5 kJ/mol